Enthalpies of isomers, calculated (gas phase, 298.15 K)

**C10H18O (±0.9 kJ/mol)**

| isomer | ΔH relative to the lowest isomer listed (kJ/mol) |
| --- | --- |
| CC(C)[C@@H]1CCC(=O)[C@H](C)C1 | 0 |
| CC(C)[C@@H]1CCC(=O)[C@@H](C)C1 | 8 |

**C7H11N3O2 (±0.9 kJ/mol)**

| isomer | ΔH relative to the lowest isomer listed (kJ/mol) |
| --- | --- |
| CO/C(CNC(C)=O)=N/CC#N | 0 |
| CO/C(CNC(C)=O)=N\CC#N | 12 |

**C11H15N (±0.9 kJ/mol)**

| isomer | ΔH relative to the lowest isomer listed (kJ/mol) |
| --- | --- |
| CCC/C=C/c1cccc(N)c1 | 0 |
| CCC/C=C\c1cccc(N)c1 | 7 |

**C7H13NO (±0.8 kJ/mol)**

| isomer | ΔH relative to the lowest isomer listed (kJ/mol) |
| --- | --- |
| C=C[C@@H]1CC[C@@H](N)CO1 | 0 |
| C=C[C@@H]1CC[C@H](N)CO1 | 2 |

**C10H11NO4 (±3 kJ/mol)**

| isomer | ΔH relative to the lowest isomer listed (kJ/mol) |
| --- | --- |
| COC(=O)N(Cc1ccccc1)C(=O)O | 0 |
| CC(=O)OCOC(=O)c1cccc(N)c1 | 40 |
| NC(=O)COC(=O)OCc1ccccc1 | 42 |
| N[C@@H](C(=O)OCC(=O)O)c1ccccc1 | 56 |
| CC(=O)OCC(=O)OCc1ccncc1 | 94 |
| Nc1ccc(COC(=O)OCC=O)cc1 | 121 |
| CC(=O)OCCc1ccc([N+](=O)[O-])cc1 | 330 |
| CC1(c2ccc([N+](=O)[O-])cc2)OCCO1 | 408 |

**C14H10FN (±3 kJ/mol)**

| isomer | ΔH relative to the lowest isomer listed (kJ/mol) |
| --- | --- |
| Fc1ccc(-c2c[nH]c3ccccc23)cc1 | 0 |
| Fc1ccc(C2=C[C@@H]2c2ccncc2)cc1 | 252 |